**Electron affinities of radicals, calculated (gas phase, 298.15 K, from a machine-learned potential, ±2 kJ/mol)**

radical: anion, electron affinity (kJ/mol)
CC(C)(C)c1nccc(C[O])n1: CC(C)(C)c1nccc(C[O-])n1, 235.7
CC(C)(C)c1nccc([O])n1: CC(C)(C)c1nccc([O-])n1, 329.4